Conformers (calculated, isolated molecules, atoms numbered as in the SMILES, hydrogens last, ±0.1 kcal/mol):

CCCC(=O)OC(=O)C[SiH3]:

| conformer | shape | ΔE (kcal/mol) |
| --- | --- | --- |
| 1 | C1-C2-C3-C4 70°; C2-C3-C4-O5 14°; C3-C4-O6-C7 176°; C4-O6-C7-O8 148°; O6-C7-C9-Si10 95° | 0.00 |
| 2 | C1-C2-C3-C4 59°; C2-C3-C4-O5 -114°; C3-C4-O6-C7 176°; C4-O6-C7-O8 154°; O6-C7-C9-Si10 92° | 0.36 |
| 3 | C1-C2-C3-C4 -179°; C2-C3-C4-O5 109°; C3-C4-O6-C7 171°; C4-O6-C7-O8 151°; O6-C7-C9-Si10 94° | 0.54 |
| 4 | C1-C2-C3-C4 -70°; C2-C3-C4-O5 -12°; C3-C4-O6-C7 148°; C4-O6-C7-O8 -27°; O6-C7-C9-Si10 77° | 0.71 |
| 5 | C1-C2-C3-C4 -68°; C2-C3-C4-O5 -24°; C3-C4-O6-C7 43°; C4-O6-C7-O8 9°; O6-C7-C9-Si10 -84° | 0.74 |

C#CCC/C=N/C:

| conformer | shape | ΔE (kcal/mol) |
| --- | --- | --- |
| 1 | C2-C3-C4-C5 180°; C3-C4-C5-N6 -1° | 0.00 |
| 2 | C2-C3-C4-C5 63°; C3-C4-C5-N6 117° | 0.81 |
| 3 | C2-C3-C4-C5 177°; C3-C4-C5-N6 115° | 1.15 |
| 4 | C2-C3-C4-C5 -62°; C3-C4-C5-N6 131° | 1.40 |

C#CCC/C=N\C:

| conformer | shape | ΔE (kcal/mol) |
| --- | --- | --- |
| 1 | C2-C3-C4-C5 178°; C3-C4-C5-N6 85° | 0.00 |
| 2 | C2-C3-C4-C5 -66°; C3-C4-C5-N6 118° | 0.14 |
| 3 | C2-C3-C4-C5 61°; C3-C4-C5-N6 107° | 0.61 |

COC(=O)[C@H]1CC[C@@H](N)CC1:

| conformer | shape | ΔE (kcal/mol) |
| --- | --- | --- |
| 1 | C1-O2-C3-O4 -1°; O2-C3-C5-C6 173°; C7-C8-N9-H21 -177°; C3 on C5 equatorial; N9 on C8 axial | 0.00 |
| 2 | C1-O2-C3-O4 0°; O2-C3-C5-C6 -59°; C7-C8-N9-H21 65°; C3 on C5 equatorial; N9 on C8 axial | 1.11 |
| 3 | C1-O2-C3-O4 1°; O2-C3-C5-C6 68°; C7-C8-N9-H21 -69° | 4.43 |
| 4 | C1-O2-C3-O4 -1°; O2-C3-C5-C6 154°; C7-C8-N9-H21 -56° | 5.06 |
| 5 | C1-O2-C3-O4 1°; O2-C3-C5-C6 68°; C7-C8-N9-H21 -55° | 5.20 |

CS/C=C/C=C/C=C/c1ccc(C(F)(F)F)cc1:

| conformer | shape | ΔE (kcal/mol) |
| --- | --- | --- |
| 1 | C1-S2-C3-C4 -158°; C3-C4-C5-C6 180°; C5-C6-C7-C8 -180°; C7-C8-C9-C10 -177°; C11-C12-C13-F14 17° | 0.00 |
| 2 | C1-S2-C3-C4 155°; C3-C4-C5-C6 -179°; C5-C6-C7-C8 -179°; C7-C8-C9-C10 -178°; C11-C12-C13-F14 -79° | 0.04 |
| 3 | C1-S2-C3-C4 161°; C3-C4-C5-C6 -179°; C5-C6-C7-C8 -178°; C7-C8-C9-C10 13°; C11-C12-C13-F14 -141° | 0.12 |
| 4 | C1-S2-C3-C4 160°; C3-C4-C5-C6 -177°; C5-C6-C7-C8 27°; C7-C8-C9-C10 18°; C11-C12-C13-F14 -145° | 3.40 |

CS/C=C/C=C/C=C\c1ccc(C(F)(F)F)cc1:

| conformer | shape | ΔE (kcal/mol) |
| --- | --- | --- |
| 1 | C1-S2-C3-C4 -1°; C3-C4-C5-C6 180°; C5-C6-C7-C8 -176°; C7-C8-C9-C10 -142°; C11-C12-C13-F14 150° | 0.00 |
| 2 | C1-S2-C3-C4 153°; C3-C4-C5-C6 180°; C5-C6-C7-C8 -176°; C7-C8-C9-C10 -143°; C11-C12-C13-F14 -168° | 1.67 |
| 3 | C1-S2-C3-C4 -158°; C3-C4-C5-C6 -179°; C5-C6-C7-C8 178°; C7-C8-C9-C10 -40°; C11-C12-C13-F14 179° | 1.69 |
| 4 | C1-S2-C3-C4 175°; C3-C4-C5-C6 -179°; C5-C6-C7-C8 -176°; C7-C8-C9-C10 39°; C11-C12-C13-F14 -71° | 1.76 |
| 5 | C1-S2-C3-C4 0°; C3-C4-C5-C6 179°; C5-C6-C7-C8 36°; C7-C8-C9-C10 45°; C11-C12-C13-F14 -143° | 3.92 |